Calculated geometry (isolated molecules, Å, at the energy minimum)

18
C3H9BN2O3
N -0.3615 2.0923 0.3673
H 1.0534 1.4710 -0.7087
O 2.5709 -1.2945 -0.6932
H -1.7733 0.7606 1.2522
H 0.4923 -3.3445 1.4380
H -1.9798 -0.7256 -0.6646
C -1.4724 1.1301 0.2702
H -0.9261 0.3118 -1.6319
H -0.7098 3.0393 0.3937
O 1.7979 0.8818 -0.9334
B 1.5596 -0.3999 -0.5893
O 0.8928 -2.6013 0.9825
N -0.2388 -1.8742 0.5459
H 0.1539 1.9548 1.2266
C 0.0810 -0.8435 -0.1478
H 2.3120 -2.1411 -0.3210
H -2.3320 1.6396 -0.1629
C -1.1202 -0.0566 -0.6233

Structure: NCC/C(=N/O)B(O)O

11
C3H2N2O3S
O -2.8838 0.2283 0.4268
S 3.0858 -0.2597 -0.4881
C -0.6430 0.1405 0.1368
N 0.6145 0.6865 0.2342
O 0.7024 -1.3456 -0.6954
C 1.3635 -0.2362 -0.2724
C -0.6076 -1.0860 -0.4227
H -1.3404 -1.8277 -0.6704
N -1.8259 0.8262 0.5908
O -1.6917 1.9248 1.0944
H 3.2262 0.9489 0.0660

Structure: O=[N+]([O-])c1coc(S)n1